# Electron affinities of radicals (computed, gas phase, 298.15 K, ±2 kJ/mol)

radical: anion; electron affinity (kJ/mol)
CCC1C[N]1: CCC1C[N-]1; 82.6
C#CCC(C)[NH]: C#CCC(C)[NH-]; 103.1
COC(=O)[CH]C(=C=O)c1ccccc1: COC(=O)[CH-]C(=C=O)c1ccccc1; 173.5
COOCCC[CH]C(C)=O: COOCCC[CH-]C(C)=O; 182.7
C#CC(C=C)NC=CS([CH2])=O: C#CC(C=C)NC=CS([CH2-])=O; 185.2
C=CC[CH]C(=O)N(C)CCO: C=CC[CH-]C(=O)N(C)CCO; 196.0
[CH2]C(=O)CCCCOOC: [CH2-]C(=O)CCCCOOC; 197.2
C=CCCC(=O)N(C)CC[O]: C=CCCC(=O)N(C)CC[O-]; 226.3
C#CC(C=C)[N]C=CS(C)=O: C#CC(C=C)[N-]C=CS(C)=O; 244.8
[C]#CCC(C)N: [C-]#CCC(C)N; 292.8
[C]#CC(C=C)NC=CS(C)=O: [C-]#CC(C=C)NC=CS(C)=O; 344.5
[C]#Cc1nc(N(C)C)cc([N+](=O)[O-])n1: [C-]#Cc1nc(N(C)C)cc([N+](=O)[O-])n1; 362.3
NCc1cscc1C([O])=O: NCc1cscc1C(=O)[O-]; 373.7